Geometry and vibrations, calculated (gas phase, Å, at the energy minimum)

O=C[C@H](Cc1ccc([N+](=O)[O-])cc1)C(F)(F)F, C10H8F3NO3

Vibrational wavenumbers, cm⁻¹: 22, 40, 43, 59, 64, 102, 138, 161, 193, 240, 264, 295, 366, 375, 389, 408, 419, 505, 529, 539, 574, 627, 641, 681, 687, 713, 762, 817, 828, 855, 870, 882, 893, 970, 989, 1001, 1020, 1036, 1108, 1125, 1134, 1157, 1198, 1200, 1227, 1240, 1299, 1328, 1330, 1343, 1361, 1385, 1390, 1427, 1451, 1490, 1536, 1586, 1651, 1656, 1784, 2987, 3050, 3074, 3130, 3177, 3208, 3235, 3236
Zero-point energy: 458 kJ/mol
Entropy at 298.15 K (vibrations below 60 cm^-1 counted as 60): 523.4 J/(mol K)
Rotational constants (GHz): 1.230, 0.193, 0.178

25
O=C[C@H](Cc1ccc([N+](=O)[O-])cc1)C(F)(F)F
O -2.4281 -2.3331 3.7421
O -3.1299 -0.2940 3.9480
H 1.5753 1.5763 -0.4696
H -0.6866 -2.6914 2.1553
H 2.2618 -0.0466 -0.4420
F 2.6479 1.2479 -3.0271
C 1.8912 0.1479 -2.9939
N -2.4078 -1.1458 3.4522
C 0.3615 0.1030 0.5051
C -0.2044 1.3310 -2.4118
H -2.0573 1.3299 2.5641
C 0.7838 0.2612 -1.9658
C -0.6181 -1.6597 1.8492
C 0.2850 -1.2392 0.8843
H 0.9463 -1.9633 0.4256
O -0.4428 2.3147 -1.7604
C -1.4458 -0.7123 2.4311
H 0.2591 -0.6980 -2.0049
F 1.3955 -0.0361 -4.2241
F 2.6963 -0.8852 -2.7325
C 1.3383 0.5186 -0.5633
C -1.3954 0.6274 2.0833
H -0.4385 2.0667 0.8175
C -0.4849 1.0290 1.1140
H -0.7023 1.1510 -3.3762

NC(=O)c1cccc(F)c1, C7H6FNO

Vibrational wavenumbers, cm⁻¹: 57, 148, 186, 242, 352, 380, 401, 430, 487, 521, 548, 583, 621, 691, 725, 764, 813, 917, 923, 927, 992, 1020, 1092, 1102, 1124, 1179, 1262, 1299, 1343, 1379, 1482, 1524, 1628, 1640, 1661, 1762, 3193, 3207, 3221, 3225, 3600, 3732
Zero-point energy: 313 kJ/mol
Entropy at 298.15 K (vibrations below 60 cm^-1 counted as 60): 377.7 J/(mol K)
Rotational constants (GHz): 2.654, 0.932, 0.700

16
NC(=O)c1cccc(F)c1
C -0.2539 1.3124 -0.3479
C 0.7459 1.2055 1.8589
H 0.3320 -2.3813 -1.4345
O -1.5934 -0.0969 -2.3742
C 0.1959 -0.8260 0.6801
C -0.2778 -0.0796 -0.3976
F 0.2994 3.2618 0.8274
H -0.7679 -2.3826 -2.7507
H 1.1346 1.7306 2.7183
H 0.1388 -1.9049 0.6664
N -0.4924 -2.0042 -1.8618
H -0.6384 1.8922 -1.1733
H 1.0572 -0.7619 2.6429
C -0.8457 -0.7054 -1.6342
C 0.2636 1.9222 0.7765
C 0.7020 -0.1819 1.8037

CC(=O)O/C=C/OCc1cccs1, C9H10O3S

Vibrational wavenumbers, cm⁻¹: 18, 27, 39, 49, 87, 111, 128, 200, 221, 312, 334, 371, 402, 440, 491, 569, 594, 603, 648, 680, 692, 714, 767, 795, 842, 873, 916, 922, 938, 988, 1012, 1029, 1066, 1070, 1099, 1149, 1197, 1232, 1255, 1280, 1300, 1321, 1342, 1386, 1409, 1411, 1482, 1482, 1489, 1502, 1581, 1726, 1806, 3032, 3067, 3112, 3146, 3183, 3204, 3219, 3227, 3255, 3275
Zero-point energy: 461 kJ/mol
Entropy at 298.15 K (vibrations below 60 cm^-1 counted as 60): 487.7 J/(mol K)
Rotational constants (GHz): 1.173, 0.389, 0.331

23
CC(=O)O/C=C/OCc1cccs1
H 0.5426 0.6463 -0.1622
O 1.4889 0.4981 1.6983
O -1.9124 1.4675 0.9346
H 4.5270 -0.6546 1.5640
C 3.7273 -0.1022 2.0439
C -1.9557 1.4565 -0.4863
C -2.4103 -2.2737 -1.6384
S -3.0022 -1.1407 -0.4995
C 0.3896 0.7720 0.8941
H -1.1206 2.0327 -0.8945
C 2.6235 0.1287 1.0584
H -0.9246 -2.2881 -3.2025
H -2.8004 -3.2771 -1.6533
H -2.8832 1.9701 -0.7285
H 3.3563 -0.6356 2.9142
C -1.4355 -1.7375 -2.4288
H 4.1063 0.8626 2.3775
C -0.7326 1.1322 1.5142
C -1.1625 -0.3819 -2.0981
H -0.7824 1.1928 2.5909
O 2.7147 0.0271 -0.1356
H -0.4162 0.2242 -2.5910
C -1.9373 0.0807 -1.0715

CS(=O)(=O)[C@H]1CO[C@@H]([N+](=O)[O-])C1, C5H9NO5S

Vibrational wavenumbers, cm⁻¹: 41, 64, 88, 146, 182, 215, 232, 278, 308, 326, 343, 416, 427, 462, 520, 600, 646, 659, 739, 805, 833, 860, 953, 959, 966, 980, 995, 1016, 1064, 1105, 1165, 1190, 1206, 1238, 1266, 1307, 1326, 1331, 1346, 1360, 1379, 1400, 1410, 1459, 1464, 1504, 1530, 1620, 3064, 3085, 3095, 3104, 3150, 3156, 3164, 3165, 3183
Zero-point energy: 418 kJ/mol
Entropy at 298.15 K (vibrations below 60 cm^-1 counted as 60): 441.8 J/(mol K)
Rotational constants (GHz): 1.457, 0.637, 0.583

21
CS(=O)(=O)[C@H]1CO[C@@H]([N+](=O)[O-])C1
C 0.2163 -0.2330 -1.1705
N -0.2554 1.6239 1.4480
H 0.6929 -1.0968 1.7526
O 1.7074 -2.2654 -0.5689
O -0.6980 -2.6482 -1.0814
H -1.8392 -0.1349 -0.4100
C 0.0735 1.8707 -0.0350
O 0.6526 1.8593 2.2283
C -1.2049 0.3485 -1.1515
H -0.0121 -2.7252 1.6274
H 1.7649 1.2834 -1.2094
O -1.3583 1.1999 1.7379
H -1.0529 -1.3004 1.3788
H 0.4238 2.8975 -0.0501
H -1.6917 0.3049 -2.1189
H 0.5528 -0.4216 -2.1892
C 1.0920 0.8290 -0.4881
C -0.0539 -1.7056 1.2502
H 1.6976 0.4486 0.3303
O -1.0419 1.7329 -0.8150
S 0.3347 -1.8676 -0.4655

NC(=O)/C=N\C(=O)Cc1ccc(F)cc1, C10H9FN2O2

Vibrational wavenumbers, cm⁻¹: 25, 40, 54, 70, 94, 168, 170, 207, 262, 314, 368, 397, 411, 422, 430, 461, 503, 524, 526, 612, 644, 678, 688, 726, 754, 809, 825, 832, 854, 880, 917, 946, 962, 977, 981, 1035, 1099, 1124, 1126, 1178, 1220, 1256, 1268, 1306, 1321, 1340, 1388, 1397, 1451, 1482, 1551, 1638, 1644, 1658, 1723, 1743, 1762, 3079, 3143, 3145, 3184, 3188, 3216, 3222, 3559, 3706
Zero-point energy: 471 kJ/mol
Entropy at 298.15 K (vibrations below 60 cm^-1 counted as 60): 486.2 J/(mol K)
Rotational constants (GHz): 0.936, 0.485, 0.395

24
NC(=O)/C=N\C(=O)Cc1ccc(F)cc1
C -0.3495 -0.6089 -2.1012
H 2.8525 0.3045 -2.2949
H -2.3212 0.1054 -1.8328
H 0.8413 -2.1912 -0.6934
H 0.7406 2.2761 2.1868
C 0.0378 1.5695 1.7725
N 0.8826 -0.1048 -2.5170
O 2.9845 -0.0509 0.2504
H -2.0280 -0.9106 2.8135
H 0.2945 2.1918 -0.2578
C -1.1165 0.5797 -0.1129
C 2.1885 -0.6476 -0.4499
F -0.3872 0.7356 3.9238
C -1.3141 0.4463 -1.6035
N 1.4897 -1.7355 -0.0732
C -1.7661 -0.2956 0.7578
H 1.5880 -2.0516 0.8752
H -2.4573 -1.0270 0.3610
H -1.1233 1.3922 -2.1056
C -0.2191 1.5100 0.4073
C -0.6243 0.6870 2.6039
O -0.6296 -1.7864 -2.1779
C -1.5287 -0.2455 2.1248
C 1.9650 -0.1424 -1.8572